Computed positions (Å), relaxed molecules. Atoms in the order of the SMILES, hydrogens last

atom x y z
N1 2.624 -0.637 1.190
C2 1.876 0.591 1.499
C3 0.420 0.457 1.071
C4 0.205 -0.155 -0.332
C5 1.015 0.591 -1.386
O6 0.568 1.421 -2.129
O7 2.313 0.258 -1.413
C8 -1.250 -0.220 -0.642
C9 -2.108 0.436 -1.463
C10 -3.404 -0.129 -1.222
C11 -3.234 -1.077 -0.273
O12 -1.926 -1.151 0.098
H13 3.576 -0.563 1.526
H14 2.211 -1.431 1.665
H15 2.352 1.403 0.950
H16 1.907 0.851 2.560
H17 -0.052 1.439 1.103
H18 -0.116 -0.179 1.778
H19 0.577 -1.181 -0.309
H20 2.518 -0.315 -0.642
H21 -1.839 1.215 -2.152
H22 -4.332 0.138 -1.696
H23 -3.900 -1.760 0.220

SMILES: NCC[C@H](C(=O)O)c1ccco1

---

atom x y z
C1 -2.267 1.368 0.867
C2 -1.907 0.295 0.164
C3 -1.095 -0.835 0.717
C4 0.304 -0.904 0.101
C5 0.266 -1.069 -1.411
O6 -0.451 -1.798 -2.043
N7 1.230 -0.232 -1.949
C8 1.876 0.576 -1.033
O9 2.776 1.333 -1.267
C10 1.174 0.346 0.310
C11 2.108 0.242 1.423
N12 2.821 0.119 2.322
H13 -2.851 2.162 0.424
H14 -2.002 1.469 1.912
H15 -2.198 0.215 -0.878
H16 -1.590 -1.784 0.515
H17 -0.995 -0.733 1.799
H18 0.827 -1.780 0.490
H19 1.444 -0.208 -2.933
H20 0.533 1.219 0.471

SMILES: C=CC[C@H]1C(=O)NC(=O)[C@@H]1C#N